## Computed electron affinities of radicals (isolated molecules, 298.15 K, machine-learned potential, ±0.02 eV)

| radical | anion | electron affinity (eV) |
| --- | --- | --- |
| CC#C[C](C#N)CC(C)(C)C | CC#C[C-](C#N)CC(C)(C)C | 1.748 |
| CC(C)C1C[C](Cc2ccccc2)C(=O)O1 | CC(C)C1C[C-](Cc2ccccc2)C(=O)O1 | 1.814 |
| C=NOC(=O)[CH]C(=C)C | C=NOC(=O)[CH-]C(=C)C | 1.914 |
| COC(=O)CC(O)[CH]C#N | COC(=O)CC(O)[CH-]C#N | 1.999 |
| CN(C)[N]C(N)=S | CN(C)[N-]C(N)=S | 2.168 |
| COC(=O)[CH]C(O)CC#N | COC(=O)[CH-]C(O)CC#N | 2.463 |
| [O]c1c(O)cccc1Cl | [O-]c1c(O)cccc1Cl | 2.650 |
| [O]c1cccc(Cl)c1O | [O-]c1cccc(Cl)c1O | 2.665 |
| CN(C)NC([NH])=S | CN(C)NC([NH-])=S | 2.734 |
| COC(=O)CC([O])CC#N | COC(=O)CC([O-])CC#N | 2.816 |